Computed conformers of CN(CCCO)C(=O)Cc1ccc(N)cc1 (gas phase, atoms numbered as in the SMILES, hydrogens last, ±0.004 eV)

conformer: shape | relative energy (eV)
1: C1-N2-C3-C4 -74°; N2-C3-C4-C5 -61°; C3-C4-C5-O6 -59°; C4-C5-O6-H26 76°; C1-N2-C7-O8 171°; hydrogen bond O6-H···O8 1.90 Å | 0.000
2: C1-N2-C3-C4 66°; N2-C3-C4-C5 51°; C3-C4-C5-O6 -86°; C4-C5-O6-H26 143°; C1-N2-C7-O8 -171° | 0.053
3: C1-N2-C3-C4 -103°; N2-C3-C4-C5 55°; C3-C4-C5-O6 59°; C4-C5-O6-H26 176°; C1-N2-C7-O8 -180° | 0.062
4: C1-N2-C3-C4 -57°; N2-C3-C4-C5 -62°; C3-C4-C5-O6 75°; C4-C5-O6-H26 -86°; C1-N2-C7-O8 5° | 0.072
5: C1-N2-C3-C4 67°; N2-C3-C4-C5 61°; C3-C4-C5-O6 180°; C4-C5-O6-H26 175°; C1-N2-C7-O8 -170° | 0.113